## Calculated effects of one substituent (isolated molecules, 298.15 K, machine-learned potential, ±2 kJ/mol)

### Bond dissociation enthalpy

{"substituent": "H", "molecule": "C#CCN(C)C", "product": "[C]#C + [CH2]N(C)C", "bond_dissociation_enthalpy_kj_per_mol": 486}
{"substituent": "propargyl", "molecule": "C#CCC#CCN(C)C", "product": "[C]#CCC#C + [CH2]N(C)C", "bond_dissociation_enthalpy_kj_per_mol": 487}
{"substituent": "fluoromethyl", "molecule": "CN(C)CC#CCF", "product": "[CH2]N(C)C + [C]#CCF", "bond_dissociation_enthalpy_kj_per_mol": 489}
{"substituent": "carboxymethyl", "molecule": "CN(C)CC#CCC(=O)O", "product": "[CH2]N(C)C + [C]#CCC(=O)O", "bond_dissociation_enthalpy_kj_per_mol": 490}
{"substituent": "methyl", "molecule": "CC#CCN(C)C", "product": "[C]#CC + [CH2]N(C)C", "bond_dissociation_enthalpy_kj_per_mol": 483}
{"substituent": "benzyl", "molecule": "CN(C)CC#CCc1ccccc1", "product": "[CH2]N(C)C + [C]#CCc1ccccc1", "bond_dissociation_enthalpy_kj_per_mol": 485}
{"substituent": "aminomethyl", "molecule": "CN(C)CC#CCN", "product": "[CH2]N(C)C + [C]#CCN", "bond_dissociation_enthalpy_kj_per_mol": 482}
{"substituent": "cyanomethyl", "molecule": "CN(C)CC#CCC#N", "product": "[CH2]N(C)C + [C]#CCC#N", "bond_dissociation_enthalpy_kj_per_mol": 491}
{"substituent": "ethyl", "molecule": "CCC#CCN(C)C", "product": "[C]#CCC + [CH2]N(C)C", "bond_dissociation_enthalpy_kj_per_mol": 483}

{"substituent": "tert-butyl", "molecule": "CC(C)(C)c1ccc2c(CN)c[nH]c2c1", "product": "CC(C)(C)c1[c]cc2c(CN)c[nH]c2c1 + [H]", "bond_dissociation_enthalpy_kj_per_mol": 467}
{"substituent": "acetyl", "molecule": "CC(=O)c1ccc2c(CN)c[nH]c2c1", "product": "CC(=O)c1[c]cc2c(CN)c[nH]c2c1 + [H]", "bond_dissociation_enthalpy_kj_per_mol": 469}
{"substituent": "methylsulfonyl", "molecule": "CS(=O)(=O)c1ccc2c(CN)c[nH]c2c1", "product": "CS(=O)(=O)c1[c]cc2c(CN)c[nH]c2c1 + [H]", "bond_dissociation_enthalpy_kj_per_mol": 479}
{"substituent": "fluoro", "molecule": "NCc1c[nH]c2cc(F)ccc12", "product": "NCc1c[nH]c2cc(F)[c]cc12 + [H]", "bond_dissociation_enthalpy_kj_per_mol": 483}
{"substituent": "phenyl", "molecule": "NCc1c[nH]c2cc(-c3ccccc3)ccc12", "product": "NCc1c[nH]c2cc(-c3ccccc3)[c]cc12 + [H]", "bond_dissociation_enthalpy_kj_per_mol": 471}
{"substituent": "aminomethyl", "molecule": "NCc1ccc2c(CN)c[nH]c2c1", "product": "NCc1[c]cc2c(CN)c[nH]c2c1 + [H]", "bond_dissociation_enthalpy_kj_per_mol": 472}
{"substituent": "hydroxy", "molecule": "NCc1c[nH]c2cc(O)ccc12", "product": "NCc1c[nH]c2cc(O)[c]cc12 + [H]", "bond_dissociation_enthalpy_kj_per_mol": 475}
{"substituent": "carbamoyl", "molecule": "NCc1c[nH]c2cc(C(N)=O)ccc12", "product": "NCc1c[nH]c2cc(C(N)=O)[c]cc12 + [H]", "bond_dissociation_enthalpy_kj_per_mol": 465}
{"substituent": "acetoxy", "molecule": "CC(=O)Oc1ccc2c(CN)c[nH]c2c1", "product": "CC(=O)Oc1[c]cc2c(CN)c[nH]c2c1 + [H]", "bond_dissociation_enthalpy_kj_per_mol": 480}
{"substituent": "methylthio", "molecule": "CSc1ccc2c(CN)c[nH]c2c1", "product": "CSc1[c]cc2c(CN)c[nH]c2c1 + [H]", "bond_dissociation_enthalpy_kj_per_mol": 471}
{"substituent": "trifluoromethyl", "molecule": "NCc1c[nH]c2cc(C(F)(F)F)ccc12", "product": "NCc1c[nH]c2cc(C(F)(F)F)[c]cc12 + [H]", "bond_dissociation_enthalpy_kj_per_mol": 479}
{"substituent": "amino", "molecule": "NCc1c[nH]c2cc(N)ccc12", "product": "NCc1c[nH]c2cc(N)[c]cc12 + [H]", "bond_dissociation_enthalpy_kj_per_mol": 475}
{"substituent": "chloro", "molecule": "NCc1c[nH]c2cc(Cl)ccc12", "product": "NCc1c[nH]c2cc(Cl)[c]cc12 + [H]", "bond_dissociation_enthalpy_kj_per_mol": 480}
{"substituent": "benzyl", "molecule": "NCc1c[nH]c2cc(Cc3ccccc3)ccc12", "product": "NCc1c[nH]c2cc(Cc3ccccc3)[c]cc12 + [H]", "bond_dissociation_enthalpy_kj_per_mol": 474}
{"substituent": "nitro", "molecule": "NCc1c[nH]c2cc([N+](=O)[O-])ccc12", "product": "NCc1c[nH]c2cc([N+](=O)[O-])[c]cc12 + [H]", "bond_dissociation_enthalpy_kj_per_mol": 483}
{"substituent": "H", "molecule": "NCc1c[nH]c2ccccc12", "product": "NCc1c[nH]c2cc[c]cc12 + [H]", "bond_dissociation_enthalpy_kj_per_mol": 473}
{"substituent": "hydroxymethyl", "molecule": "NCc1c[nH]c2cc(CO)ccc12", "product": "NCc1c[nH]c2cc(CO)[c]cc12 + [H]", "bond_dissociation_enthalpy_kj_per_mol": 473}
{"substituent": "methoxy", "molecule": "COc1ccc2c(CN)c[nH]c2c1", "product": "COc1[c]cc2c(CN)c[nH]c2c1 + [H]", "bond_dissociation_enthalpy_kj_per_mol": 474}
{"substituent": "dimethylamino", "molecule": "CN(C)c1ccc2c(CN)c[nH]c2c1", "product": "CN(C)c1[c]cc2c(CN)c[nH]c2c1 + [H]", "bond_dissociation_enthalpy_kj_per_mol": 467}
{"substituent": "bromo", "molecule": "NCc1c[nH]c2cc(Br)ccc12", "product": "NCc1c[nH]c2cc(Br)[c]cc12 + [H]", "bond_dissociation_enthalpy_kj_per_mol": 478}
{"substituent": "cyano", "molecule": "N#Cc1ccc2c(CN)c[nH]c2c1", "product": "N#Cc1[c]cc2c(CN)c[nH]c2c1 + [H]", "bond_dissociation_enthalpy_kj_per_mol": 480}
{"substituent": "mercapto", "molecule": "NCc1c[nH]c2cc(S)ccc12", "product": "NCc1c[nH]c2cc(S)[c]cc12 + [H]", "bond_dissociation_enthalpy_kj_per_mol": 474}
{"substituent": "vinyl", "molecule": "C=Cc1ccc2c(CN)c[nH]c2c1", "product": "C=Cc1[c]cc2c(CN)c[nH]c2c1 + [H]", "bond_dissociation_enthalpy_kj_per_mol": 471}
{"substituent": "methoxycarbonyl", "molecule": "COC(=O)c1ccc2c(CN)c[nH]c2c1", "product": "COC(=O)c1[c]cc2c(CN)c[nH]c2c1 + [H]", "bond_dissociation_enthalpy_kj_per_mol": 477}
{"substituent": "formyl", "molecule": "NCc1c[nH]c2cc(C=O)ccc12", "product": "NCc1c[nH]c2cc(C=O)[c]cc12 + [H]", "bond_dissociation_enthalpy_kj_per_mol": 475}
{"substituent": "methyl", "molecule": "Cc1ccc2c(CN)c[nH]c2c1", "product": "Cc1[c]cc2c(CN)c[nH]c2c1 + [H]", "bond_dissociation_enthalpy_kj_per_mol": 472}
{"substituent": "isopropyl", "molecule": "CC(C)c1ccc2c(CN)c[nH]c2c1", "product": "CC(C)c1[c]cc2c(CN)c[nH]c2c1 + [H]", "bond_dissociation_enthalpy_kj_per_mol": 470}
{"substituent": "carboxy", "molecule": "NCc1c[nH]c2cc(C(=O)O)ccc12", "product": "NCc1c[nH]c2cc(C(=O)O)[c]cc12 + [H]", "bond_dissociation_enthalpy_kj_per_mol": 478}
{"substituent": "cyclopropyl", "molecule": "NCc1c[nH]c2cc(C3CC3)ccc12", "product": "NCc1c[nH]c2cc(C3CC3)[c]cc12 + [H]", "bond_dissociation_enthalpy_kj_per_mol": 470}
{"substituent": "ethyl", "molecule": "CCc1ccc2c(CN)c[nH]c2c1", "product": "CCc1[c]cc2c(CN)c[nH]c2c1 + [H]", "bond_dissociation_enthalpy_kj_per_mol": 472}
{"substituent": "ethynyl", "molecule": "C#Cc1ccc2c(CN)c[nH]c2c1", "product": "C#Cc1[c]cc2c(CN)c[nH]c2c1 + [H]", "bond_dissociation_enthalpy_kj_per_mol": 477}
{"substituent": "acetamido", "molecule": "CC(=O)Nc1ccc2c(CN)c[nH]c2c1", "product": "CC(=O)Nc1[c]cc2c(CN)c[nH]c2c1 + [H]", "bond_dissociation_enthalpy_kj_per_mol": 473}

### Deprotonation enthalpy

{"substituent": "dimethylphosphino", "molecule": "CP(C)C(N)COC(F)(F)F", "product": "CP(C)C([NH-])COC(F)(F)F", "deprotonation_enthalpy_kj_per_mol": 1575}
{"substituent": "aminomethyl", "molecule": "NCC(N)COC(F)(F)F", "product": "[NH-]C(CN)COC(F)(F)F", "deprotonation_enthalpy_kj_per_mol": 1579}
{"substituent": "propynyl", "molecule": "CC#CC(N)COC(F)(F)F", "product": "CC#CC([NH-])COC(F)(F)F", "deprotonation_enthalpy_kj_per_mol": 1591}
{"substituent": "cyclopropyl", "molecule": "NC(COC(F)(F)F)C1CC1", "product": "[NH-]C(COC(F)(F)F)C1CC1", "deprotonation_enthalpy_kj_per_mol": 1595}
{"substituent": "H", "molecule": "NCCOC(F)(F)F", "product": "[NH-]CCOC(F)(F)F", "deprotonation_enthalpy_kj_per_mol": 1612}
{"substituent": "cyano", "molecule": "N#CC(N)COC(F)(F)F", "product": "N#CC([NH-])COC(F)(F)F", "deprotonation_enthalpy_kj_per_mol": 1535}